# Conformers (computed, isolated molecules, atoms numbered as in the SMILES, hydrogens last, ±0.4 kJ/mol)

## C[Si](C)(C[N+](=O)[O-])O[C@H](Br)c1ncnn1/C=N/O

conformer,shape,energy above the lowest (kJ/mol)
1,C1-Si2-C4-N5 -71°; Si2-C4-N5-O6 55°; C1-Si2-O8-C9 -151°; Si2-O8-C9-Br10 -62°; O8-C9-C11-N12 -125°; hydrogen bond O18-H···O7 1.97 Å,0.0
2,C1-Si2-C4-N5 -33°; Si2-C4-N5-O6 116°; C1-Si2-O8-C9 55°; Si2-O8-C9-Br10 -149°; O8-C9-C11-N12 14°,8.5
3,C1-Si2-C4-N5 -47°; Si2-C4-N5-O6 -78°; C1-Si2-O8-C9 142°; Si2-O8-C9-Br10 51°; O8-C9-C11-N12 14°,9.4
4,C1-Si2-C4-N5 43°; Si2-C4-N5-O6 78°; C1-Si2-O8-C9 -141°; Si2-O8-C9-Br10 -61°; O8-C9-C11-N12 -133°,16.9

## C#CCCC(=N)c1ccc(Cl)cc1

conformer,shape,energy above the lowest (kJ/mol)
1,C2-C3-C4-C5 -180°; C3-C4-C5-N6 -107°; C4-C5-C7-C8 -167°,0.0
2,C2-C3-C4-C5 63°; C3-C4-C5-N6 -107°; C4-C5-C7-C8 14°,0.6
3,C2-C3-C4-C5 67°; C3-C4-C5-N6 57°; C4-C5-C7-C8 -141°,3.0

## O=C(Nc1nnsn1)c1ccccn1

conformer,shape,energy above the lowest (kJ/mol)
1,O1-C2-N3-C4 -1°; C2-N3-C4-N5 -179°; O1-C2-C9-C10 0°,0.0
2,O1-C2-N3-C4 0°; C2-N3-C4-N5 0°; O1-C2-C9-C10 0°; hydrogen bond N3-H···N14 2.11 Å,7.1
3,O1-C2-N3-C4 -158°; C2-N3-C4-N5 -165°; O1-C2-C9-C10 36°,26.6